## Calculated geometry (gas phase, Å, at the energy minimum)

### C[Si](C)(C)c1ccc(F)cn1, C8H12FNSi

Rotational constants (GHz): 2.059, 0.512, 0.471

23
C[Si](C)(C)c1ccc(F)cn1 C8H12FNSi
C -0.80 -1.77 1.63
H 2.50 -1.77 1.53
C -1.43 1.47 -2.67
C 0.37 0.24 -1.78
H 0.97 0.42 3.27
C 0.65 0.84 2.32
C -0.26 0.29 -0.53
H -0.49 -2.20 2.58
Si 0.43 -0.50 1.04
H -0.91 -2.57 0.91
H 2.79 -0.58 0.27
H 0.22 0.82 -3.86
H 1.95 -2.08 -0.12
N -1.44 0.92 -0.36
H 1.31 -0.27 -1.89
H -2.96 2.00 -1.26
H -1.77 -1.30 1.77
H 1.40 1.57 2.01
C -2.02 1.50 -1.41
H -0.29 1.37 2.47
F -2.06 2.07 -3.69
C 2.07 -1.30 0.64
C -0.23 0.84 -2.88

### C[S@](=O)[C@H](O)/C=C/C=O, C5H8O3S

Rotational constants (GHz): 3.331, 0.651, 0.609

17
C[S@](=O)[C@H](O)/C=C/C=O C5H8O3S
O -0.40 -1.84 0.32
H -1.14 -1.35 -1.54
C -0.71 -0.90 -0.64
O -2.92 -1.00 0.70
H 0.28 0.68 -1.79
C -1.28 0.95 1.32
H 1.85 -0.83 0.38
H 2.46 1.49 -1.64
H -1.25 -2.12 0.70
C 2.72 0.80 -0.82
C 1.64 -0.11 -0.40
H -0.66 0.25 1.87
H -2.05 1.37 1.96
C 0.45 -0.04 -1.00
O 3.82 0.82 -0.32
S -2.15 0.09 0.02
H -0.67 1.75 0.89

### C[S@](=O)[C@@H](O)/C=C/C=O, C5H8O3S

Rotational constants (GHz): 3.577, 0.608, 0.594

17
C[S@](=O)[C@@H](O)/C=C/C=O C5H8O3S
H -1.06 -0.50 1.22
H 0.62 1.60 0.59
H 0.51 -1.46 2.98
H -0.81 1.62 -1.66
C 1.18 -0.66 2.67
C -0.71 -0.35 -0.89
S 1.34 -0.70 0.88
H -0.80 -1.41 -1.12
O -1.40 0.88 -4.14
C -1.21 0.12 -3.22
C -0.88 0.56 -1.85
H -1.27 -0.97 -3.36
C -0.37 -0.02 0.53
H 0.80 0.32 2.96
O -0.30 1.34 0.80
H 2.17 -0.82 3.07
O 2.19 0.47 0.52

### N#C[C@]1(C(F)F)CC[C@H](C(=O)O)[C@H]1C(O)O, C9H11F2NO4

Rotational constants (GHz): 0.738, 0.436, 0.374

27
N#C[C@]1(C(F)F)CC[C@H](C(=O)O)[C@H]1C(O)O C9H11F2NO4
C -1.21 -0.68 2.17
C 0.13 -0.75 -2.35
H -0.14 -1.53 0.03
O 1.67 -1.32 1.82
O 0.33 -1.93 -2.28
O 2.46 -1.31 -0.37
H 2.58 -1.52 2.06
C 0.11 0.22 -1.20
C -1.19 1.06 -1.12
F -0.95 2.11 2.52
C -0.03 1.39 1.83
C 1.70 -0.64 0.59
O -0.07 -0.12 -3.53
N -1.66 -1.38 2.97
H 0.96 0.89 -1.36
F 0.52 2.24 0.91
H -1.85 0.87 -1.97
H 0.75 1.08 2.52
C -1.85 0.68 0.20
H -0.01 -0.80 -4.21
H -2.51 -0.18 0.06
C 0.25 -0.51 0.14
H 1.94 -2.02 -0.75
H 2.17 0.33 0.69
H -0.94 2.12 -1.14
C -0.70 0.22 1.12
H -2.44 1.48 0.65

### N#C[C@]1(C(F)F)CC[C@H](C(=O)O)[C@@H]1C(O)O, C9H11F2NO4

Rotational constants (GHz): 0.786, 0.421, 0.399

27
N#C[C@]1(C(F)F)CC[C@H](C(=O)O)[C@@H]1C(O)O C9H11F2NO4
C -1.24 -0.53 -1.17
H 1.26 2.85 -1.72
C 1.50 1.98 -1.12
H 0.58 1.20 2.04
C -0.38 -2.37 0.40
C -0.51 2.24 0.17
H 1.76 -0.13 0.17
C 0.39 0.17 1.75
H 0.62 -1.56 -1.21
N -1.13 3.06 0.71
H -1.21 0.04 2.83
O -0.98 -0.14 1.92
O 1.21 -0.60 2.56
F 2.28 2.38 -0.08
O -1.55 -2.93 0.08
C -0.61 0.73 -1.75
O 0.36 -2.85 1.22
H -1.67 -1.18 -1.93
C 0.27 1.26 -0.59
H -1.33 1.47 -2.09
H -1.64 -3.71 0.64
F 2.24 1.13 -1.86
H 1.12 -1.52 2.28
H -2.02 -0.27 -0.45
C 0.68 0.00 0.25
C -0.06 -1.17 -0.45
H 0.04 0.46 -2.59

### CO[C@H]1CC[C@@H](Oc2ccccc2)C1=O, C12H14O3

Rotational constants (GHz): 1.481, 0.313, 0.295

29
CO[C@H]1CC[C@@H](Oc2ccccc2)C1=O C12H14O3
H -2.45 -1.58 2.12
H 3.03 -1.05 -1.29
C 0.58 -0.63 -0.11
C -2.74 -1.25 1.13
H 3.01 1.39 -1.22
H 0.32 -1.14 -1.05
C -1.77 -0.73 0.28
C -4.06 -1.34 0.70
C 2.57 0.84 -0.38
H -4.81 -1.75 1.37
H 1.81 -2.35 0.44
H 3.94 -0.74 0.19
C 1.04 0.79 -0.47
C -4.42 -0.92 -0.58
H 3.10 3.20 1.82
C 2.69 2.84 0.88
H -3.71 -0.06 -2.41
C 2.97 -0.63 -0.29
H -1.39 0.17 -1.64
H 1.63 3.09 0.82
O 0.32 1.71 -0.74
C -3.44 -0.40 -1.42
H 3.21 3.33 0.05
O 2.92 1.44 0.85
C 1.82 -1.27 0.50
H -5.44 -1.00 -0.91
C -2.12 -0.30 -1.00
H 1.88 -0.98 1.55
O -0.50 -0.68 0.79